Geometry (calculated, gas phase, Å, at the energy minimum):

41
C11H22BBrN2O4
H -0.41 0.59 4.01
O 1.16 1.23 -2.21
H -3.24 -2.99 1.09
H -0.21 -3.37 0.77
H -1.35 -3.30 -0.55
Br 1.70 -1.80 -0.54
H 2.57 3.20 -1.28
O 0.19 0.50 0.10
H 0.37 2.79 0.56
H 3.63 1.92 -1.83
C -0.52 -0.91 1.85
H 0.17 1.23 -4.44
H -1.62 -1.21 -3.41
C 2.97 2.72 -2.17
H 0.23 3.58 2.14
H -2.26 -1.68 -1.84
C -2.28 -3.41 1.38
C -0.11 -0.68 -0.49
C 0.12 1.44 3.58
H -1.35 -0.64 2.50
H -0.80 -2.47 -2.48
H 3.51 3.43 -2.79
H -0.25 2.35 4.06
H 1.67 2.60 1.76
N -0.52 -0.48 -1.81
C -1.03 -1.42 0.49
N -0.13 1.53 2.15
C 0.58 2.69 1.62
C 0.32 0.32 1.51
C 1.85 2.11 -2.95
B 0.10 0.46 -2.70
O -0.35 0.55 -3.97
H 1.19 1.33 3.81
H 1.39 0.14 1.72
H -2.01 -0.98 0.29
H 0.08 -1.67 2.34
C -1.35 -1.53 -2.41
H -2.37 -4.50 1.35
O 1.58 2.38 -4.10
C -1.16 -2.94 0.46
H -2.09 -3.12 2.42

Structure: CC[C@H]1C[C@H](N(C)C)O[C@]1(Br)N(C)B(O)OC(C)=O

41
C11H22BBrN2O4
H 1.46 0.02 2.88
N 1.62 -2.15 0.83
H -0.01 -0.90 2.51
C 0.00 1.05 1.60
C -1.23 2.84 -0.34
H -0.22 -2.85 0.02
O -0.73 0.34 -4.83
H -1.71 2.27 2.11
H -2.24 2.67 0.05
N -0.63 1.58 -0.79
H -1.29 3.51 -1.19
H 3.34 -1.92 -0.34
H 0.26 1.52 4.33
H -1.66 0.72 2.90
C 0.43 -2.99 0.89
H -1.22 -2.38 -3.45
H 1.90 -2.41 -1.27
C -0.40 0.60 0.19
C -1.04 1.56 2.59
O 0.53 -0.30 -0.24
Br -2.23 -0.47 0.41
H -0.47 -2.19 -5.06
C 0.72 -0.20 2.11
H 2.73 -3.57 -0.22
C -0.57 -0.42 -3.90
C 1.39 -0.76 0.87
H 0.52 -2.20 -3.57
H 0.75 1.83 1.42
H -0.15 -2.77 1.79
H -1.14 2.57 4.50
C -0.38 2.21 3.80
O -0.93 2.31 -3.06
B -0.68 1.30 -2.19
C -0.43 -1.90 -4.02
C 2.44 -2.53 -0.32
O -0.50 -0.02 -2.61
H 0.23 3.07 3.50
H 0.75 -4.03 0.94
H 2.35 -0.26 0.70
H -0.62 3.31 0.43
H -0.94 1.96 -3.96

Structure: CC[C@H]1C[C@@H](N(C)C)O[C@]1(Br)N(C)B(O)OC(C)=O

32
C9H17N3O2S
H 0.36 -0.18 2.89
C 0.07 0.35 1.98
N -1.74 -1.23 1.65
C 0.99 1.62 -0.30
N -3.40 -2.45 0.21
H -1.66 0.82 -0.09
H -0.23 -1.25 -3.14
C 0.43 -1.66 -2.37
H 0.49 3.37 0.40
H -0.92 1.96 1.62
H -2.18 -1.61 3.54
H 1.74 -0.97 -0.81
H 1.88 -0.09 -2.31
O 0.03 2.65 -0.05
C 0.23 0.55 -1.10
N -1.46 -1.88 2.88
H 2.59 3.04 -0.49
H 1.85 2.56 -2.03
O -0.82 1.36 2.37
S 1.63 0.97 1.29
C 2.18 2.20 -1.05
H 0.18 -1.44 0.83
H -0.19 -2.27 -1.70
H -1.50 -0.70 -0.92
C 1.16 -0.55 -1.63
H -0.18 1.08 -1.96
H 2.97 1.47 -1.18
C -0.96 0.01 -0.30
C -2.62 -1.88 0.86
H 1.14 -2.33 -2.85
C -0.56 -0.65 1.00
H -1.49 -2.88 2.76

Structure: CC[C@H]1C[C@H](N(N)C#N)[C@H](O)S[C@]1(C)O

32
C9H17N3O2S
N 2.09 3.22 0.61
H 0.81 1.39 -1.99
H -0.69 -0.76 -3.16
O 2.74 1.30 -1.26
C -0.96 -0.67 0.01
S 1.41 -0.87 -1.42
C 1.38 0.94 -1.18
C -0.75 0.84 0.12
H -0.31 -0.68 2.06
O -1.10 -0.53 -2.32
H 2.87 2.02 -0.63
C -0.16 3.29 1.17
H -1.25 1.34 -0.71
H -2.37 -2.05 2.03
N 0.76 2.74 0.36
C 0.71 1.27 0.14
H -0.00 -3.26 -0.70
H -1.01 -2.97 2.66
N -0.92 3.82 1.86
C -0.45 -1.41 1.26
H -0.16 -3.02 -2.44
H -1.60 -2.96 -1.41
H -1.24 1.18 1.04
C -1.41 -2.49 1.77
H 2.27 3.22 1.61
H 1.26 0.77 0.95
H 2.13 4.18 0.28
C -0.55 -2.71 -1.46
H -2.04 -0.83 -0.06
C -0.38 -1.21 -1.30
H -1.59 -3.25 1.02
H 0.53 -1.84 1.07

Structure: CC[C@H]1C[C@H](N(N)C#N)[C@@H](O)S[C@]1(C)O

32
C9H17N3O2S
H 2.85 -1.18 -0.06
H -1.40 -3.06 -0.63
C 2.51 -0.15 0.02
H 3.37 0.51 -0.10
H 0.70 1.71 1.35
N -2.89 2.09 1.79
H -1.47 -1.11 0.28
H -0.36 -4.12 -1.57
C -0.65 -3.08 -1.42
C -1.10 0.97 0.45
C 0.22 -0.73 -0.98
N -0.71 0.47 3.77
H -0.37 -0.45 -1.86
C 0.56 -2.22 -1.09
S 0.99 1.91 -1.05
H 1.31 -2.35 -1.87
H -0.01 -0.74 1.16
C 0.05 1.96 0.51
H -2.46 2.94 1.45
H 2.90 0.36 -2.37
H 0.23 3.87 0.84
O 2.04 -0.08 -2.34
O -0.49 3.25 0.67
N -1.94 1.03 1.66
H -3.67 1.85 1.20
H 2.11 0.01 1.02
H 1.00 -2.57 -0.15
C -1.30 0.77 2.81
C 1.48 0.14 -1.06
C -0.60 -0.46 0.28
H -1.13 -2.74 -2.34
H -1.75 1.24 -0.38

Structure: CC[C@H]1C[C@@H](N(N)C#N)[C@H](O)S[C@]1(C)O

37
C10H22N4O
H -0.60 -2.08 2.95
C 0.69 -1.24 0.80
C -0.63 -0.69 1.33
H -1.81 -0.30 -1.11
N 0.76 -1.95 -2.83
O -0.83 -2.34 -1.28
H -2.20 -0.98 4.44
H -0.52 2.24 -0.52
H 2.10 2.51 -2.64
H 0.01 1.34 1.67
C 0.20 -1.77 -1.61
C 1.99 1.36 -0.21
H 1.41 -1.25 -3.15
H 0.02 -0.50 3.36
H -2.42 1.21 -1.18
N 1.01 0.87 -2.38
H 2.07 1.06 0.83
H 0.55 2.85 -2.23
C -0.77 -1.01 2.81
C -2.13 -0.65 3.40
H -2.31 0.42 3.38
H 2.93 1.13 -0.70
H 2.05 -1.11 -0.86
N 1.14 2.23 -2.79
H 0.13 0.57 -2.80
H 1.85 2.45 -0.23
H -2.93 -1.13 2.84
C -0.52 1.15 -0.42
C 1.00 -0.88 -0.66
N -1.58 0.66 -1.31
H 0.68 -2.33 0.89
H 0.19 -2.42 -3.52
H -1.71 1.19 1.36
C -0.73 0.81 1.06
C 0.85 0.65 -0.93
H -1.44 -1.20 0.80
H 1.50 -0.87 1.43

Structure: CC[C@H]1C[C@H](N)[C@](C)(NN)[C@H](C(N)=O)C1